Dissociation curves, computed (isolated molecules, molecules kept rigid in the shapes that they have in contact, zero with the same shapes far apart, ±0.004 eV)

**[SiH3][SiH2]CS and pyrrole (c1cc[nH]c1), S···C**

distance (Å): interaction energy (eV)
3.07: -0.150
3.27: -0.252
3.47: -0.276
3.67: -0.262
3.87: -0.232
4.17: -0.181
4.47: -0.137
4.97: -0.085
5.47: -0.053
6.47: -0.023
7.47: -0.012
9.47: -0.004

**FCCC=S and tetrahydrofuran (C1CCOC1), C···O**

2.81: -0.128
3.01: -0.215
3.21: -0.236
3.41: -0.224
3.61: -0.200
3.91: -0.160
4.21: -0.124
4.71: -0.081
5.21: -0.054
6.21: -0.026
7.21: -0.015
9.21: -0.006

**C=CCS and benzonitrile (N#Cc1ccccc1), S···H**

2.48: -0.127
2.68: -0.195
2.88: -0.212
3.08: -0.202
3.28: -0.182
3.58: -0.147
3.88: -0.115
4.38: -0.075
4.88: -0.049
5.88: -0.023
6.88: -0.012
8.88: -0.005